Acidities of NC(=O)CC(=O)C[N+](=O)[O-] (calculated, isolated molecules, 298.15 K, ±2 kJ/mol)

ion formed: atom; deprotonation enthalpy (kJ/mol)
NC(=O)CC(=O)[CH-][N+](=O)[O-]: C; 1346
NC(=O)[CH-]C(=O)C[N+](=O)[O-]: C; 1365
[NH-]C(=O)CC(=O)C[N+](=O)[O-]: N; 1427